Acidities, calculated (gas phase, 298.15 K, machine-learned potential, ±2 kJ/mol)

O=CCNC(=O)CS

ion formed,atom,deprotonation enthalpy (kJ/mol)
O=CCNC(=O)C[S-],S,1405
O=CC[N-]C(=O)CS,N,1440
O=C[CH-]NC(=O)CS,C,1449
O=CCNC(=O)[CH-]S,C,1506

Cc1ccc(CSSCc2ccc(N)cc2)cc1

ion formed,atom,deprotonation enthalpy (kJ/mol)
Cc1ccc(CSSCc2ccc([NH-])cc2)cc1,N,1494

CS(=O)CCc1ccco1

ion formed,atom,deprotonation enthalpy (kJ/mol)
CS(=O)[CH-]Cc1ccco1,C,1554
[CH2-]S(=O)CCc1ccco1,C,1557